Calculated geometry (isolated molecules, Å, at the energy minimum)

Cc1cc(C(=O)N[C@@H]2CCC[C@@H](NO)N2)cnc1B(O)O, C12H19BN4O4:

40
C12H19BN4O4
C 2.727 -2.746 -2.863
C 2.683 -1.375 -2.252
C 1.772 -1.092 -1.236
C 1.735 0.170 -0.657
C 0.805 0.561 0.448
O 1.095 1.440 1.237
N -0.362 -0.143 0.512
C -1.392 0.191 1.461
C -2.203 -1.044 1.825
C -3.303 -0.665 2.811
C -4.174 0.449 2.244
C -3.340 1.638 1.783
N -2.743 2.323 2.928
O -3.796 3.051 3.577
N -2.216 1.280 0.926
C 2.638 1.126 -1.117
N 3.505 0.885 -2.093
C 3.539 -0.343 -2.661
B 4.642 -0.426 -3.791
O 5.373 0.685 -4.046
O 4.860 -1.573 -4.491
H 3.705 -3.205 -2.727
H 2.549 -2.704 -3.935
H 1.975 -3.387 -2.407
H 1.115 -1.879 -0.885
H -0.601 -0.745 -0.256
H -0.892 0.577 2.347
H -2.648 -1.459 0.912
H -1.542 -1.802 2.247
H -2.841 -0.328 3.741
H -3.913 -1.536 3.050
H -4.732 0.076 1.380
H -4.906 0.789 2.977
H -3.972 2.332 1.219
H -2.137 3.041 2.541
H -3.711 2.779 4.493
H -2.566 1.018 0.012
H 2.642 2.112 -0.673
H 5.069 1.381 -3.446
H 5.562 -1.452 -5.135

Rotational constants (GHz): 0.906, 0.105, 0.097

O=C(O)C/C=C/C=N/B(O)O, C5H8BNO4:

19
C5H8BNO4
O -1.676 -0.758 -3.932
C -1.828 -0.014 -3.003
O -3.011 0.135 -2.369
C -0.763 0.867 -2.399
C -0.595 0.625 -0.931
C 0.547 0.212 -0.372
C 0.656 0.001 1.066
N 1.735 -0.400 1.612
B 1.802 -0.560 3.057
O 2.493 -1.604 3.600
O 1.203 0.343 3.882
H -3.632 -0.460 -2.808
H -1.072 1.901 -2.567
H 0.162 0.685 -2.938
H -1.463 0.796 -0.305
H 1.436 0.023 -0.962
H -0.252 0.211 1.646
H 2.898 -2.141 2.918
H 1.361 0.139 4.805

Rotational constants (GHz): 3.383, 0.306, 0.299

O=C(O)C/C=C\C=N/B(O)O, C5H8BNO4:

19
C5H8BNO4
O 0.740 2.194 2.952
C 1.158 1.100 2.686
O 1.232 0.103 3.592
C 1.662 0.661 1.334
C 0.900 -0.528 0.824
C 0.115 -0.564 -0.262
C -0.154 0.559 -1.165
N -0.933 0.515 -2.166
B -1.692 -0.607 -2.658
O -1.069 -1.587 -3.370
O -3.050 -0.667 -2.496
H 0.890 0.460 4.421
H 1.605 1.518 0.674
H 2.711 0.383 1.455
H 1.004 -1.430 1.413
H -0.372 -1.499 -0.516
H 0.350 1.500 -0.950
H -1.702 -2.208 -3.736
H -3.395 0.095 -2.031

Rotational constants (GHz): 2.825, 0.377, 0.366

C[S@@](=O)c1cccc(/C=C/c2ccncc2)c1, C14H13NOS:

30
C14H13NOS
C 0.890 4.813 0.440
S -0.118 3.895 1.615
O -1.410 3.638 0.940
C 0.830 2.376 1.527
C 2.059 2.270 2.174
C 2.749 1.068 2.096
C 2.204 -0.005 1.397
C 0.960 0.095 0.767
C 0.424 -1.071 0.063
C -0.803 -1.165 -0.472
C -1.335 -2.333 -1.175
C -0.566 -3.441 -1.541
C -1.171 -4.497 -2.204
N -2.468 -4.536 -2.531
C -3.198 -3.475 -2.184
C -2.687 -2.368 -1.519
C 0.273 1.314 0.840
H 0.872 4.281 -0.509
H 0.434 5.796 0.338
H 1.905 4.902 0.823
H 2.465 3.105 2.730
H 3.706 0.961 2.586
H 2.744 -0.941 1.349
H 1.097 -1.919 0.000
H -1.490 -0.332 -0.380
H 0.492 -3.486 -1.329
H -0.584 -5.359 -2.495
H -4.246 -3.511 -2.452
H -3.336 -1.540 -1.269
H -0.692 1.463 0.376

Rotational constants (GHz): 0.938, 0.167, 0.146

C[C@@H]1C[C@@H](OC(F)(F)F)CN1, C6H10F3NO:

21
C6H10F3NO
C 0.193 -2.000 -1.963
C -0.161 -0.752 -1.189
C 0.697 -0.499 0.055
C -0.160 0.449 0.889
O 0.197 1.832 0.641
C 1.039 2.377 1.520
F 1.335 3.599 1.117
F 2.183 1.689 1.649
F 0.515 2.461 2.751
C -1.592 0.249 0.343
N -1.535 -0.795 -0.678
H 1.215 -1.948 -2.335
H 0.113 -2.881 -1.323
H -0.478 -2.129 -2.810
H -0.092 0.120 -1.845
H 0.823 -1.441 0.594
H 1.681 -0.084 -0.148
H -0.087 0.267 1.959
H -2.306 -0.007 1.122
H -1.904 1.190 -0.110
H -1.677 -1.699 -0.240

Rotational constants (GHz): 2.458, 0.586, 0.538

COC(=S)CS(C)(=O)=O, C4H8O3S2:

17
C4H8O3S2
C -2.756 1.107 -0.263
O -1.501 1.036 0.423
C -0.905 -0.142 0.496
S -1.499 -1.559 -0.051
C 0.437 0.009 1.147
S 1.748 0.295 -0.048
C 2.025 -1.282 -0.785
O 1.247 1.184 -1.052
O 2.909 0.639 0.718
H -3.482 0.458 0.220
H -2.625 0.797 -1.297
H -3.052 2.147 -0.200
H 0.470 0.901 1.771
H 0.705 -0.872 1.723
H 2.808 -1.116 -1.521
H 2.360 -1.977 -0.020
H 1.110 -1.625 -1.260

Rotational constants (GHz): 2.098, 0.808, 0.690